**Computed conformers (gas phase, atoms numbered as in the SMILES, hydrogens last, from a machine-learned potential, ±0.4 kJ/mol)**

**CC(=O)C[C@H]1C=CCC[C@H]1N(C)C**

conformer	shape	energy above the lowest (kJ/mol)
1	C1-C2-C4-C5 137°; C2-C4-C5-C6 158°; C9-C10-N11-C12 -35°	0.0
2	C1-C2-C4-C5 -168°; C2-C4-C5-C6 72°; C9-C10-N11-C12 -178°	2.8
3	C1-C2-C4-C5 150°; C2-C4-C5-C6 -179°; C9-C10-N11-C12 54°	8.8

**CC(=O)C[C@H]1C=CCC[C@@H]1O**

conformer	shape	energy above the lowest (kJ/mol)
1	C1-C2-C4-C5 -166°; C2-C4-C5-C6 159°; C9-C10-O11-H25 -146°; hydrogen bond O11-H···O3 1.83 Å	0.0
2	C1-C2-C4-C5 -89°; C2-C4-C5-C6 168°; C9-C10-O11-H25 166°; hydrogen bond O11-H···O3 2.04 Å	2.2
3	C1-C2-C4-C5 -177°; C2-C4-C5-C6 70°; C9-C10-O11-H25 58°	3.4
4	C1-C2-C4-C5 -66°; C2-C4-C5-C6 180°; C9-C10-O11-H25 80°	5.8
5	C1-C2-C4-C5 -171°; C2-C4-C5-C6 67°; C9-C10-O11-H25 -75°	6.5

**CC(=O)C[C@H]1C=CCC[C@@H]1[Si](C)(C)C**

conformer	shape	energy above the lowest (kJ/mol)
1	C1-C2-C4-C5 165°; C2-C4-C5-C6 164°; C9-C10-Si11-C12 -85°	0.0
2	C1-C2-C4-C5 -166°; C2-C4-C5-C6 64°; C9-C10-Si11-C12 158°	3.1
3	C1-C2-C4-C5 -167°; C2-C4-C5-C6 71°; C9-C10-Si11-C12 -175°	3.9
4	C1-C2-C4-C5 -81°; C2-C4-C5-C6 169°; C9-C10-Si11-C12 159°	4.1

**CC(=O)C[C@H]1CC=CCC1**

conformer	shape	energy above the lowest (kJ/mol)
1	C1-C2-C4-C5 169°; C2-C4-C5-C6 167°	0.0
2	C1-C2-C4-C5 -175°; C2-C4-C5-C6 73°	2.4
3	C1-C2-C4-C5 71°; C2-C4-C5-C6 56°	3.2
4	C1-C2-C4-C5 -125°; C2-C4-C5-C6 62°	3.5

**CC(=O)C[C@H]1CCC=C[C@H]1C(N)=O**

conformer	shape	energy above the lowest (kJ/mol)
1	C1-C2-C4-C5 155°; C2-C4-C5-C6 176°; C9-C10-C11-N12 26°; C10-C11-N12-H27 -10°	0.0
2	C1-C2-C4-C5 -94°; C2-C4-C5-C6 168°; C9-C10-C11-N12 -137°; C10-C11-N12-H27 -172°; hydrogen bond N12-H···O3 2.05 Å	4.6
3	C1-C2-C4-C5 -172°; C2-C4-C5-C6 72°; C9-C10-C11-N12 31°; C10-C11-N12-H27 -176°	6.3
4	C1-C2-C4-C5 -155°; C2-C4-C5-C6 -56°; C9-C10-C11-N12 28°; C10-C11-N12-H27 8°	10.0
5	C1-C2-C4-C5 -169°; C2-C4-C5-C6 73°; C9-C10-C11-N12 -85°; C10-C11-N12-H27 169°	13.1

**CC(=O)C[C@H]1CCC=C[C@@H]1C(N)=O**

conformer	shape	energy above the lowest (kJ/mol)
1	C1-C2-C4-C5 179°; C2-C4-C5-C6 165°; C9-C10-C11-N12 156°; C10-C11-N12-H27 170°; hydrogen bond N12-H···O3 2.27 Å	0.0
2	C1-C2-C4-C5 103°; C2-C4-C5-C6 -63°; C9-C10-C11-N12 139°; C10-C11-N12-H27 14°; hydrogen bond N12-H···O3 2.10 Å	0.2
3	C1-C2-C4-C5 -171°; C2-C4-C5-C6 73°; C9-C10-C11-N12 -35°; C10-C11-N12-H27 1°	1.2
4	C1-C2-C4-C5 -85°; C2-C4-C5-C6 -178°; C9-C10-C11-N12 86°; C10-C11-N12-H27 29°	2.2
5	C1-C2-C4-C5 -151°; C2-C4-C5-C6 -73°; C9-C10-C11-N12 -31°; C10-C11-N12-H27 -177°	4.1